## Vibrations (calculated, isolated molecules, harmonic)

### C[P@@](COC/C=C\[Si](C)(C)C)c1ccncc1, C13H22NOPSi

Frequencies (harmonic, cm-1): 21, 34, 48, 52, 72, 82, 121, 144, 158, 162, 163, 172, 179, 183, 206, 216, 222, 225, 242, 252, 258, 316, 351, 374, 386, 392, 451, 519, 543, 620, 675, 678, 682, 691, 699, 704, 713, 722, 747, 759, 782, 786, 812, 839, 865, 866, 880, 885, 907, 936, 978, 989, 1000, 1007, 1008, 1031, 1060, 1094, 1110, 1117, 1140, 1233, 1246, 1246, 1256, 1276, 1278, 1285, 1292, 1315, 1329, 1352, 1392, 1426, 1434, 1456, 1461, 1461, 1467, 1472, 1472, 1474, 1478, 1485, 1520, 1527, 1584, 1627, 1652, 2971, 3004, 3010, 3025, 3026, 3027, 3041, 3041, 3093, 3104, 3108, 3109, 3110, 3120, 3127, 3128, 3143, 3144, 3165, 3170, 3183, 3202
Zero-point energy: 202.8 kcal/mol
Entropy at 298.15 K (vibrations below 60 cm^-1 counted as 60): 625.8 J/(mol K)
Rotational constants (GHz): 0.477, 0.316, 0.228

### COc1c(Cl)ncnc1S(C)(=O)=O, C6H7ClN2O3S

Frequencies (harmonic, cm-1): 47, 64, 130, 141, 144, 151, 193, 215, 243, 256, 271, 293, 342, 408, 420, 470, 531, 563, 583, 615, 646, 750, 806, 835, 849, 972, 978, 979, 1023, 1166, 1182, 1190, 1207, 1213, 1237, 1279, 1356, 1381, 1408, 1447, 1451, 1457, 1486, 1503, 1513, 1566, 1592, 3052, 3070, 3139, 3174, 3177, 3198, 3211
Zero-point energy: 86.6 kcal/mol
Entropy at 298.15 K (vibrations below 60 cm^-1 counted as 60): 469.6 J/(mol K)
Rotational constants (GHz): 1.158, 0.483, 0.375

### NC/C=C/C=C/CO, C6H11NO

Frequencies (harmonic, cm-1): 47, 93, 103, 117, 182, 261, 287, 318, 333, 348, 493, 525, 533, 800, 847, 875, 933, 949, 968, 1020, 1042, 1050, 1112, 1142, 1163, 1180, 1212, 1252, 1304, 1316, 1325, 1347, 1380, 1418, 1430, 1511, 1513, 1657, 1676, 1719, 2993, 3022, 3057, 3094, 3135, 3142, 3153, 3154, 3503, 3593, 3835
Zero-point energy: 103.6 kcal/mol
Entropy at 298.15 K (vibrations below 60 cm^-1 counted as 60): 403.9 J/(mol K)
Rotational constants (GHz): 8.756, 0.555, 0.544